Computed forces (±0.009 eV/Å), one bond to hydrogen stretched or pressed. Atoms in the order of the SMILES, hydrogens last

molecule                   bond     relaxed length (Å)  length (Å)  force on H, away from its neighbour (eV/Å)  energy above the relaxed shape (eV)
CC[C@@H](C#N)Cc1ccc(C)cc1  C11–H24  1.09                1.01        3.70                                        0.15